## Conformers, computed (isolated molecules, atoms numbered as in the SMILES, hydrogens last, from a machine-learned potential, ±0.1 kcal/mol)

### O=CC[C@H](O)[C@@H](O)Oc1ccccc1

conformer: shape, ΔE (kcal/mol)
1: O1-C2-C3-C4 6°; C2-C3-C4-O5 -59°; C3-C4-O5-H19 63°; C3-C4-C6-O7 72°; C4-C6-O7-H21 46°; hydrogen bond O5-H···O1 2.09 Å; hydrogen bond O7-H···O5 2.12 Å, 0.00
2: O1-C2-C3-C4 -16°; C2-C3-C4-O5 -169°; C3-C4-O5-H19 -73°; C3-C4-C6-O7 -77°; C4-C6-O7-H21 38°; hydrogen bond O7-H···O1 1.79 Å, 0.36
3: O1-C2-C3-C4 -121°; C2-C3-C4-O5 -63°; C3-C4-O5-H19 175°; C3-C4-C6-O7 62°; C4-C6-O7-H21 44°; hydrogen bond O7-H···O5 2.28 Å, 1.07
4: O1-C2-C3-C4 -9°; C2-C3-C4-O5 54°; C3-C4-O5-H19 -52°; C3-C4-C6-O7 172°; C4-C6-O7-H21 -24°; hydrogen bond O5-H···O1 2.01 Å; hydrogen bond O7-H···O5 2.09 Å, 1.10
5: O1-C2-C3-C4 7°; C2-C3-C4-O5 -60°; C3-C4-O5-H19 62°; C3-C4-C6-O7 -67°; C4-C6-O7-H21 177°; hydrogen bond O5-H···O1 2.08 Å, 2.02

### C#CCC(=O)/C(=C\C=C)c1ccc(C)cc1

1: C2-C3-C4-O5 -126°; C3-C4-C6-C7 -136°; C6-C7-C8-C9 -180°; C4-C6-C10-C11 -134°, 0.00
2: C2-C3-C4-O5 1°; C3-C4-C6-C7 135°; C6-C7-C8-C9 -179°; C4-C6-C10-C11 -47°, 0.85
3: C2-C3-C4-O5 -136°; C3-C4-C6-C7 81°; C6-C7-C8-C9 -177°; C4-C6-C10-C11 146°, 1.80

### CC(=O)O[C@H]1CCC[C@H]1Cl

1: C1-C2-O4-C5 178°; C2-O4-C5-C6 171°, 0.00
2: C1-C2-O4-C5 -180°; C2-O4-C5-C6 77°, 1.09
3: C1-C2-O4-C5 178°; C2-O4-C5-C6 86°, 1.15
4: C1-C2-O4-C5 -177°; C2-O4-C5-C6 -60°, 4.52
5: C1-C2-O4-C5 -175°; C2-O4-C5-C6 -42°, 6.51

### C#C[C@](O)(COc1cc(/C=C/Br)c2ccccc2n1)c1ncco1

1: C2-C3-O4-H26 134°; C2-C3-C5-O6 -58°; C3-C5-O6-C7 -94°; C5-O6-C7-C8 178°; C8-C9-C10-C11 39°; hydrogen bond O4-H···N21 2.10 Å, 0.00
2: C2-C3-O4-H26 116°; C2-C3-C5-O6 -172°; C3-C5-O6-C7 179°; C5-O6-C7-C8 -179°; C8-C9-C10-C11 -40°; hydrogen bond O4-H···N21 2.09 Å, 0.44
3: C2-C3-O4-H26 -91°; C2-C3-C5-O6 39°; C3-C5-O6-C7 79°; C5-O6-C7-C8 168°; C8-C9-C10-C11 39°; hydrogen bond O4-H···N19 1.81 Å, 1.90
4: C2-C3-O4-H26 -98°; C2-C3-C5-O6 43°; C3-C5-O6-C7 82°; C5-O6-C7-C8 167°; C8-C9-C10-C11 39°; hydrogen bond O4-H···N19 1.81 Å, 2.03
5: C2-C3-O4-H26 99°; C2-C3-C5-O6 60°; C3-C5-O6-C7 -180°; C5-O6-C7-C8 -177°; C8-C9-C10-C11 -39°; hydrogen bond O4-H···N21 2.14 Å, 2.22

### C#C[C@](O)(COc1cc(/C=C\Br)c2ccccc2n1)c1ncco1

1: C2-C3-O4-H26 135°; C2-C3-C5-O6 -62°; C3-C5-O6-C7 -92°; C5-O6-C7-C8 169°; C8-C9-C10-C11 -59°; hydrogen bond O4-H···N21 2.11 Å, 0.00
2: C2-C3-O4-H26 116°; C2-C3-C5-O6 -172°; C3-C5-O6-C7 178°; C5-O6-C7-C8 -180°; C8-C9-C10-C11 -49°; hydrogen bond O4-H···N21 2.10 Å, 0.83
3: C2-C3-O4-H26 -161°; C2-C3-C5-O6 -148°; C3-C5-O6-C7 -73°; C5-O6-C7-C8 -176°; C8-C9-C10-C11 -50°; hydrogen bond O4-H···N19 1.85 Å, 1.06
4: C2-C3-O4-H26 112°; C2-C3-C5-O6 -173°; C3-C5-O6-C7 177°; C5-O6-C7-C8 179°; C8-C9-C10-C11 109°; hydrogen bond O4-H···N21 2.11 Å, 1.34

### O=C(Cl)CCC(=O)CF

1: O1-C2-C4-C5 -6°; C2-C4-C5-C6 -69°; C4-C5-C6-O7 -9°; C5-C6-C8-F9 11°, 0.00
2: O1-C2-C4-C5 -2°; C2-C4-C5-C6 179°; C4-C5-C6-O7 -1°; C5-C6-C8-F9 0°, 0.99
3: O1-C2-C4-C5 -144°; C2-C4-C5-C6 57°; C4-C5-C6-O7 -1°; C5-C6-C8-F9 -8°, 1.42
4: O1-C2-C4-C5 3°; C2-C4-C5-C6 67°; C4-C5-C6-O7 24°; C5-C6-C8-F9 -172°, 1.97